# Enthalpies of homolysis (calculated, isolated molecules, 298.15 K, some bonds left out, ±0.02 eV)

## CC(C)c1cc(S(C)(=O)=O)no1

| bond | radicals formed | enthalpy of homolysis (eV) |
| --- | --- | --- |
| C-S | CC(C)c1cc([S](=O)=O)no1 + methyl radical, [CH3] | 3.238 |
| C-C | methyl radical, [CH3] + C[CH]c1cc(S(C)(=O)=O)no1 | 3.346 |
| C-S | CC(C)c1c[c]no1 + C[S](=O)=O | 3.574 |
| C-H | C[C](C)c1cc(S(C)(=O)=O)no1 + hydrogen atom, [H] | 3.689 |
| C-H | [CH2]C(C)c1cc(S(C)(=O)=O)no1 + hydrogen atom, [H] | 4.460 |
| C-H | [CH2]S(=O)(=O)c1cc(C(C)C)on1 + hydrogen atom, [H] | 4.559 |
| C-C | isopropyl radical, C[CH]C + CS(=O)(=O)c1c[c]on1 | 4.869 |
| C-H | CC(C)c1[c]c(S(C)(=O)=O)no1 + hydrogen atom, [H] | 5.340 |

## CC(C)c1cc(S)no1

| bond | radicals formed | enthalpy of homolysis (eV) |
| --- | --- | --- |
| C-C | methyl radical, [CH3] + C[CH]c1cc(S)no1 | 3.306 |
| S-H | CC(C)c1cc([S])no1 + hydrogen atom, [H] | 3.633 |
| C-H | C[C](C)c1cc(S)no1 + hydrogen atom, [H] | 3.663 |
| C-S | CC(C)c1c[c]no1 + sulfanyl radical, [SH] | 3.979 |
| C-H | [CH2]C(C)c1cc(S)no1 + hydrogen atom, [H] | 4.429 |
| C-C | isopropyl radical, C[CH]C + Sc1c[c]on1 | 4.776 |
| C-H | CC(C)c1[c]c(S)no1 + hydrogen atom, [H] | 5.276 |

## CC(C)c1cc(S)on1

| bond | radicals formed | enthalpy of homolysis (eV) |
| --- | --- | --- |
| S-H | CC(C)c1cc([S])on1 + hydrogen atom, [H] | 3.392 |
| C-C | methyl radical, [CH3] + C[CH]c1cc(S)on1 | 3.469 |
| C-H | C[C](C)c1cc(S)on1 + hydrogen atom, [H] | 3.809 |
| C-S | CC(C)c1c[c]on1 + sulfanyl radical, [SH] | 4.021 |
| C-H | [CH2]C(C)c1cc(S)on1 + hydrogen atom, [H] | 4.429 |
| C-H | CC(C)c1[c]c(S)on1 + hydrogen atom, [H] | 5.261 |